# Geometry and vibrations, computed (isolated molecules, Å, at the energy minimum)

## N[C@@H](C(=O)NCOc1ccccc1)c1ccco1, C13H14N2O3

32
C13H14N2O3
H 0.75 -3.71 0.39
H -0.14 1.52 -1.12
C -1.03 1.73 -0.54
H 4.20 -2.08 2.92
C -3.29 2.31 0.99
H -4.31 0.92 -0.31
N -0.54 -1.14 -1.74
N 0.33 -2.85 0.06
O 2.91 -2.24 1.31
C 3.39 -0.19 2.04
C -2.08 2.92 1.29
C -2.25 1.13 -0.83
H -0.01 3.11 0.74
H -4.17 2.52 1.58
C 3.61 -1.51 2.23
H -2.01 3.62 2.11
C -0.96 2.63 0.52
H 1.98 -2.61 -1.16
H -0.67 0.55 -2.90
H 2.12 0.81 0.47
C -3.38 1.41 -0.06
O -2.45 0.24 -1.86
O 1.41 0.02 -1.85
H -1.74 -0.78 -3.40
C 0.75 -0.92 -1.43
C 2.24 -1.35 0.52
C 2.50 -0.08 0.93
C 1.36 -1.98 -0.51
H -0.96 -1.97 -1.35
H -0.07 -2.40 0.88
H 3.82 0.61 2.62
C -1.32 -0.25 -2.55

Vibrational wavenumbers, cm⁻¹: 13, 17, 36, 51, 99, 102, 129, 172, 203, 231, 269, 273, 301, 348, 385, 400, 422, 487, 517, 535, 571, 607, 611, 626, 670, 706, 708, 734, 748, 767, 794, 810, 834, 849, 884, 898, 910, 919, 924, 978, 986, 1000, 1015, 1032, 1044, 1069, 1086, 1104, 1109, 1126, 1161, 1168, 1170, 1197, 1203, 1215, 1240, 1256, 1263, 1310, 1329, 1345, 1367, 1401, 1419, 1428, 1492, 1526, 1535, 1546, 1561, 1636, 1640, 1651, 1667, 1750, 3046, 3085, 3143, 3182, 3189, 3203, 3207, 3212, 3262, 3283, 3292, 3496, 3575, 3589
Zero-point energy: 162.0 kcal/mol
Entropy at 298.15 K (vibrations below 60 cm^-1 counted as 60): 530.3 J/(mol K)
Rotational constants (GHz): 0.661, 0.271, 0.222

## C#Cc1cc(N(C)C)c(NN)cc1C(C)=O, C12H15N3O

31
C12H15N3O
O 1.01 -2.96 -2.36
H -0.01 2.26 -0.27
H 1.26 -2.90 1.88
C -0.15 0.53 0.98
C -0.08 2.60 2.23
H -0.33 -0.70 -4.10
H 0.07 -0.92 3.01
C 0.05 1.18 -0.22
H 0.35 -2.64 -0.16
H -1.90 1.36 3.67
C -0.01 -0.88 1.02
H 0.96 2.74 1.91
H -0.17 2.96 3.25
H -0.26 -3.49 2.06
N -0.43 1.19 2.20
C 0.55 1.31 -2.57
C 0.73 2.08 -3.48
C 0.34 0.49 -1.41
H 0.88 2.74 -4.30
N 0.40 -2.81 2.42
H -2.06 -0.06 2.63
H -0.73 3.22 1.60
C 0.58 -1.29 -3.96
H 1.42 -0.63 -4.20
C 0.71 -1.80 -2.56
N -0.16 -1.52 2.24
H -2.51 1.54 2.02
C -1.80 1.00 2.65
H 0.59 -2.14 -4.63
C 0.42 -0.90 -1.38
C 0.25 -1.56 -0.16

Vibrational wavenumbers, cm⁻¹: 29, 49, 85, 97, 132, 161, 166, 180, 189, 217, 248, 255, 286, 293, 310, 347, 366, 369, 394, 421, 464, 466, 499, 527, 574, 588, 611, 626, 657, 670, 706, 718, 730, 766, 850, 897, 917, 930, 960, 997, 1045, 1048, 1078, 1125, 1149, 1170, 1187, 1208, 1232, 1261, 1275, 1292, 1330, 1344, 1378, 1399, 1439, 1446, 1466, 1469, 1483, 1485, 1494, 1509, 1513, 1530, 1547, 1604, 1646, 1692, 1729, 2154, 2973, 2984, 3057, 3086, 3089, 3134, 3136, 3147, 3162, 3213, 3216, 3447, 3459, 3552, 3564
Zero-point energy: 159.7 kcal/mol
Entropy at 298.15 K (vibrations below 60 cm^-1 counted as 60): 528.6 J/(mol K)
Rotational constants (GHz): 0.735, 0.401, 0.271

## NC(=O)[C@@H]1C=C(CCl)C1, C6H8ClNO

17
C6H8ClNO
H 0.80 0.33 -1.49
H -1.68 -1.33 -0.90
H 2.66 -1.59 0.83
Cl 2.99 0.73 0.98
H -1.67 2.78 -0.53
H -0.55 1.83 0.39
C -1.77 0.78 -0.90
N -1.35 1.88 -0.22
O -2.63 0.83 -1.75
C 0.76 -0.68 0.49
H 0.68 -1.45 -1.59
C 2.04 -0.78 1.21
C -0.53 -0.65 0.88
H -1.02 -0.70 1.84
H 1.89 -0.90 2.28
C 0.44 -0.57 -0.99
C -1.07 -0.51 -0.53

Vibrational wavenumbers, cm⁻¹: 36, 53, 86, 169, 218, 291, 314, 333, 402, 484, 554, 584, 699, 732, 756, 789, 877, 901, 947, 964, 998, 1024, 1088, 1119, 1150, 1202, 1222, 1228, 1289, 1313, 1334, 1376, 1481, 1486, 1622, 1678, 1767, 3068, 3090, 3116, 3126, 3155, 3200, 3594, 3731
Zero-point energy: 83.8 kcal/mol
Entropy at 298.15 K (vibrations below 60 cm^-1 counted as 60): 404.4 J/(mol K)
Rotational constants (GHz): 3.059, 0.696, 0.636

## COc1ccc(C/C=C/C2CCC2)cc1, C14H18O

33
C14H18O
C -2.25 -0.34 3.06
H 3.52 -1.63 -4.91
H 0.18 0.19 -2.79
C 2.96 0.23 -3.74
C 3.50 -1.21 -3.91
C -1.41 -0.55 0.81
C 2.30 -0.23 -2.41
H -1.37 1.28 -1.38
C -1.91 -1.13 1.96
H -1.14 -1.18 -0.03
H -0.63 2.54 -0.40
C 0.97 0.31 -2.05
C -3.08 -0.22 5.26
H -3.45 -0.91 6.01
H -3.87 0.50 5.02
H 1.49 -1.95 -3.48
H 1.45 1.04 -0.15
H -2.21 0.31 5.66
C -1.23 0.84 0.72
H 2.19 0.44 -4.48
O -2.74 -1.00 4.14
C -0.68 1.46 -0.54
H -1.44 2.68 1.78
C -1.57 1.61 1.82
C 2.40 -1.68 -2.94
C 0.67 0.92 -0.90
C -2.08 1.04 2.99
H 4.49 -1.31 -3.47
H 2.64 -2.47 -2.23
H -2.33 1.68 3.82
H -2.05 -2.20 2.03
H 3.66 1.05 -3.70
H 3.00 -0.09 -1.58

Vibrational wavenumbers, cm⁻¹: 18, 23, 48, 85, 97, 114, 148, 198, 221, 244, 271, 313, 342, 384, 423, 427, 450, 477, 525, 575, 642, 647, 724, 748, 783, 797, 820, 825, 840, 864, 912, 930, 938, 946, 952, 979, 995, 995, 1032, 1041, 1068, 1085, 1122, 1127, 1167, 1183, 1195, 1203, 1213, 1216, 1229, 1246, 1256, 1258, 1265, 1280, 1284, 1296, 1321, 1330, 1337, 1360, 1399, 1453, 1479, 1482, 1482, 1491, 1506, 1517, 1518, 1554, 1630, 1665, 1716, 3019, 3027, 3052, 3053, 3059, 3067, 3071, 3086, 3110, 3114, 3117, 3132, 3135, 3156, 3172, 3175, 3204, 3218
Zero-point energy: 179.7 kcal/mol
Entropy at 298.15 K (vibrations below 60 cm^-1 counted as 60): 507.1 J/(mol K)
Rotational constants (GHz): 1.868, 0.189, 0.177

## COc1ccc(C/C=C\C2CCC2)cc1, C14H18O

33
C14H18O
H 1.56 2.98 -3.09
H -2.52 -1.79 3.89
C -2.03 -0.31 1.66
H -3.04 -0.71 1.63
C 1.25 2.13 -2.50
H 0.46 3.36 -0.94
H 0.33 -2.93 3.81
H -0.61 2.59 0.99
H 1.70 2.22 -5.23
C 1.04 -0.24 -2.16
H -0.07 -0.66 2.46
C -1.44 -1.64 3.83
H -0.06 -2.87 1.33
C -0.47 1.52 0.86
H 1.20 -1.24 -2.53
H -1.10 -1.06 4.69
H 0.07 -0.85 -0.36
H 3.26 2.18 -4.38
H 0.21 1.20 1.65
C 0.41 -0.01 -0.95
C 2.53 1.58 -4.91
H -1.16 -3.89 3.87
C -0.72 -2.97 3.51
C -1.05 -1.13 2.42
H -2.61 1.27 0.44
O 2.07 0.51 -4.12
C -1.79 0.82 0.98
C 1.46 0.83 -2.94
C -0.87 -2.62 2.01
H -1.81 -3.02 1.61
C 0.19 1.29 -0.48
C 0.61 2.34 -1.27
H 2.99 1.13 -5.78

Vibrational wavenumbers, cm⁻¹: 18, 24, 40, 74, 103, 121, 165, 175, 243, 261, 274, 339, 354, 406, 422, 426, 499, 512, 533, 583, 643, 646, 714, 727, 786, 789, 801, 822, 838, 859, 912, 936, 938, 945, 949, 977, 979, 1002, 1030, 1032, 1040, 1084, 1108, 1125, 1154, 1183, 1196, 1204, 1213, 1218, 1225, 1247, 1256, 1258, 1271, 1281, 1284, 1292, 1310, 1337, 1345, 1362, 1446, 1454, 1479, 1482, 1491, 1492, 1506, 1516, 1518, 1553, 1630, 1664, 1704, 3019, 3043, 3052, 3056, 3068, 3072, 3086, 3087, 3112, 3117, 3124, 3133, 3156, 3156, 3172, 3176, 3203, 3218
Zero-point energy: 179.9 kcal/mol
Entropy at 298.15 K (vibrations below 60 cm^-1 counted as 60): 503.5 J/(mol K)
Rotational constants (GHz): 1.510, 0.235, 0.211

## C=CO[C@@H]1N[C@@H]2CC[C@@H](/N=C\c3nc[nH]n3)C[C@H]2[C@@H]1NO, C13H20N6O2

41
C13H20N6O2
H 2.22 1.08 1.57
H -0.19 2.64 0.62
C 1.60 2.41 -0.60
C 1.37 -0.12 -0.61
H -0.09 1.76 3.10
O -0.18 -3.14 2.44
H 1.59 -1.35 2.01
H 1.26 3.36 1.32
C -0.05 -0.27 2.92
H 2.68 2.37 -0.44
H 0.10 -0.74 3.89
N 0.07 -0.27 -5.29
H 1.40 3.30 -1.19
H -4.07 -0.44 2.48
H 2.43 -0.28 -0.41
H -0.45 0.25 0.43
C 0.57 -1.05 1.74
H -4.15 -1.83 3.72
O -1.47 -0.15 2.71
N -0.14 -2.24 1.32
N 0.55 1.03 2.83
H 2.29 0.62 -4.53
H -2.60 -1.16 -3.70
C 0.88 2.50 0.76
C -3.57 -1.11 3.17
C -1.63 -0.79 -3.98
N 2.03 1.13 -2.60
C 0.59 0.03 0.68
N -0.73 -0.27 -3.17
H 1.01 -0.96 -1.20
H -1.11 -1.98 1.19
H 0.21 -3.94 2.08
C 0.30 0.04 -4.02
H -1.73 -1.72 4.04
C 1.19 1.18 -1.41
C 1.61 0.63 -3.69
N -1.17 -0.79 -5.24
C 1.13 1.20 1.49
C -2.25 -1.05 3.36
H 0.13 1.25 -1.67
H -1.61 -1.12 -6.08

Vibrational wavenumbers, cm⁻¹: 22, 28, 44, 50, 63, 88, 106, 125, 132, 152, 208, 221, 227, 254, 261, 266, 304, 322, 336, 356, 396, 422, 461, 482, 484, 539, 555, 573, 596, 618, 627, 681, 684, 701, 732, 757, 791, 828, 840, 870, 872, 876, 902, 921, 942, 950, 970, 977, 990, 997, 999, 1022, 1051, 1070, 1082, 1085, 1116, 1121, 1130, 1137, 1170, 1176, 1180, 1187, 1192, 1212, 1253, 1264, 1273, 1298, 1302, 1303, 1308, 1340, 1342, 1346, 1350, 1352, 1368, 1382, 1390, 1396, 1402, 1405, 1409, 1430, 1442, 1460, 1462, 1482, 1490, 1496, 1498, 1504, 1536, 1693, 1700, 2972, 3004, 3023, 3031, 3037, 3048, 3061, 3073, 3076, 3090, 3104, 3126, 3168, 3181, 3271, 3274, 3462, 3574, 3674, 3838
Zero-point energy: 216.3 kcal/mol
Entropy at 298.15 K (vibrations below 60 cm^-1 counted as 60): 598.6 J/(mol K)
Rotational constants (GHz): 0.462, 0.178, 0.149